**Calculated reaction energies (gas phase, 298.15 K, ±0.03 eV)**

{"reaction": "CCC (propane) + CCC(N)C(=O)OC = CCCOC(=O)C(N)CC + C (methane)", "heat_of_reaction_ev": -0.240, "gibbs_energy_of_reaction_ev": -0.162}
{"reaction": "CC (ethane) + CCCOC(=O)C(C)N = CCCOC(=O)C(N)CC + C (methane)", "heat_of_reaction_ev": -0.110, "gibbs_energy_of_reaction_ev": -0.069}
{"reaction": "CCC(N)C(=O)O + CCCO (1-propanol) = CCCOC(=O)C(N)CC + O (water)", "heat_of_reaction_ev": -0.214, "gibbs_energy_of_reaction_ev": -0.146}
{"reaction": "CCC(N)C(=O)OCC(C)Cl + Cl (hydrogen chloride) = CCCOC(=O)C(N)CC + ClCl (chlorine)", "heat_of_reaction_ev": 1.341, "gibbs_energy_of_reaction_ev": 1.291}
{"reaction": "CCCOC(=O)C(N)CCCl + Cl (hydrogen chloride) = CCCOC(=O)C(N)CC + ClCl (chlorine)", "heat_of_reaction_ev": 1.283, "gibbs_energy_of_reaction_ev": 1.246}
{"reaction": "CC(N)CN + CCCOC=O = CCCOC(=O)C(N)CN + C (methane)", "heat_of_reaction_ev": -0.371, "gibbs_energy_of_reaction_ev": -0.266}
{"reaction": "CCC (propane) + COC(=O)C(N)CN = CCCOC(=O)C(N)CN + C (methane)", "heat_of_reaction_ev": -0.239, "gibbs_energy_of_reaction_ev": -0.139}
{"reaction": "CCCOC(=O)C(N)C(N)Cl + Cl (hydrogen chloride) = CCCOC(=O)C(N)CN + ClCl (chlorine)", "heat_of_reaction_ev": 1.530, "gibbs_energy_of_reaction_ev": 1.487}
{"reaction": "NCC(N)C(=O)OCCCCl + Cl (hydrogen chloride) = CCCOC(=O)C(N)CN + ClCl (chlorine)", "heat_of_reaction_ev": 1.251, "gibbs_energy_of_reaction_ev": 1.205}
{"reaction": "CCCO (1-propanol) + NCC(N)C(=O)O = CCCOC(=O)C(N)CN + O (water)", "heat_of_reaction_ev": -0.127, "gibbs_energy_of_reaction_ev": -0.069}
{"reaction": "CC(N)N(C)C + CCCOC=O = CCCOC(=O)C(N)N(C)C + C (methane)", "heat_of_reaction_ev": -0.355, "gibbs_energy_of_reaction_ev": -0.248}
{"reaction": "CCCOC(C)=O + CN(C)CN = CCCOC(=O)C(N)N(C)C + C (methane)", "heat_of_reaction_ev": -0.144, "gibbs_energy_of_reaction_ev": 0.004}
{"reaction": "CCCO (1-propanol) + CN(C)C(N)C(=O)O = CCCOC(=O)C(N)N(C)C + O (water)", "heat_of_reaction_ev": -0.240, "gibbs_energy_of_reaction_ev": -0.167}
{"reaction": "CCC(Cl)OC(=O)C(N)N(C)C + Cl (hydrogen chloride) = CCCOC(=O)C(N)N(C)C + ClCl (chlorine)", "heat_of_reaction_ev": 1.345, "gibbs_energy_of_reaction_ev": 1.303}
{"reaction": "CCCOC(=O)C(N)(Cl)N(C)C + Cl (hydrogen chloride) = CCCOC(=O)C(N)N(C)C + ClCl (chlorine)", "heat_of_reaction_ev": 1.314, "gibbs_energy_of_reaction_ev": 1.284}
{"reaction": "CC(Cl)COC(=O)C(N)O + Cl (hydrogen chloride) = CCCOC(=O)C(N)O + ClCl (chlorine)", "heat_of_reaction_ev": 1.307, "gibbs_energy_of_reaction_ev": 1.274}
{"reaction": "CCCOC(=O)C(N)=O + [H][H] (hydrogen) = CCCOC(=O)C(N)O", "heat_of_reaction_ev": -0.194, "gibbs_energy_of_reaction_ev": 0.194}
{"reaction": "CC(N)O + CCCOC=O = CCCOC(=O)C(N)O + C (methane)", "heat_of_reaction_ev": -0.299, "gibbs_energy_of_reaction_ev": -0.199}
{"reaction": "NC(O)C(=O)OCCCCl + Cl (hydrogen chloride) = CCCOC(=O)C(N)O + ClCl (chlorine)", "heat_of_reaction_ev": 1.232, "gibbs_energy_of_reaction_ev": 1.201}
{"reaction": "CCCOC(C)=O + NCO = CCCOC(=O)C(N)O + C (methane)", "heat_of_reaction_ev": -0.189, "gibbs_energy_of_reaction_ev": -0.053}
{"reaction": "CCCO (1-propanol) + NC(O)C(=O)O = CCCOC(=O)C(N)O + O (water)", "heat_of_reaction_ev": -0.192, "gibbs_energy_of_reaction_ev": -0.143}
{"reaction": "CC(=O)OC(N)C(=O)OCCCCl + Cl (hydrogen chloride) = CCCOC(=O)C(N)OC(C)=O + ClCl (chlorine)", "heat_of_reaction_ev": 1.248, "gibbs_energy_of_reaction_ev": 1.202}
{"reaction": "CCCOC(=O)C(N)(Cl)OC(C)=O + Cl (hydrogen chloride) = CCCOC(=O)C(N)OC(C)=O + ClCl (chlorine)", "heat_of_reaction_ev": 1.189, "gibbs_energy_of_reaction_ev": 1.153}
{"reaction": "CCC (propane) + COC(=O)C(N)OC(C)=O = CCCOC(=O)C(N)OC(C)=O + C (methane)", "heat_of_reaction_ev": -0.250, "gibbs_energy_of_reaction_ev": -0.152}
{"reaction": "CC(=O)OC(N)C(=O)O + CCCO (1-propanol) = CCCOC(=O)C(N)OC(C)=O + O (water)", "heat_of_reaction_ev": -0.235, "gibbs_energy_of_reaction_ev": -0.185}
{"reaction": "CC(=O)O (acetic acid) + CCCOC(=O)C(N)O = CCCOC(=O)C(N)OC(C)=O + O (water)", "heat_of_reaction_ev": -0.043, "gibbs_energy_of_reaction_ev": 0.040}
{"reaction": "CC (ethane) + CCOC(=O)C(N)S = CCCOC(=O)C(N)S + C (methane)", "heat_of_reaction_ev": -0.112, "gibbs_energy_of_reaction_ev": -0.073}
{"reaction": "CCCO (1-propanol) + NC(S)C(=O)O = CCCOC(=O)C(N)S + O (water)", "heat_of_reaction_ev": -0.243, "gibbs_energy_of_reaction_ev": -0.177}
{"reaction": "NC(S)C(=O)OCCCCl + Cl (hydrogen chloride) = CCCOC(=O)C(N)S + ClCl (chlorine)", "heat_of_reaction_ev": 1.230, "gibbs_energy_of_reaction_ev": 1.182}
{"reaction": "CCC(Cl)OC(=O)C(N)S + Cl (hydrogen chloride) = CCCOC(=O)C(N)S + ClCl (chlorine)", "heat_of_reaction_ev": 1.322, "gibbs_energy_of_reaction_ev": 1.280}
{"reaction": "CCCO (1-propanol) + CSC(N)C(=O)O = CCCOC(=O)C(N)SC + O (water)", "heat_of_reaction_ev": -0.259, "gibbs_energy_of_reaction_ev": -0.175}
{"reaction": "CCC (propane) + COC(=O)C(N)SC = CCCOC(=O)C(N)SC + C (methane)", "heat_of_reaction_ev": -0.267, "gibbs_energy_of_reaction_ev": -0.173}
{"reaction": "CCCOC(C)=O + CSCN = CCCOC(=O)C(N)SC + C (methane)", "heat_of_reaction_ev": -0.191, "gibbs_energy_of_reaction_ev": -0.031}
{"reaction": "CCCOC(=O)C(N)(Cl)SC + Cl (hydrogen chloride) = CCCOC(=O)C(N)SC + ClCl (chlorine)", "heat_of_reaction_ev": 1.188, "gibbs_energy_of_reaction_ev": 1.159}
{"reaction": "CCCOC(=O)C(N)S(C)=O + O (water) = CCCOC(=O)C(N)SC + OO (hydrogen peroxide)", "heat_of_reaction_ev": 2.280, "gibbs_energy_of_reaction_ev": 2.215}
{"reaction": "CCC(Cl)OC(=O)C(N)SC + Cl (hydrogen chloride) = CCCOC(=O)C(N)SC + ClCl (chlorine)", "heat_of_reaction_ev": 1.326, "gibbs_energy_of_reaction_ev": 1.295}
{"reaction": "CCO (ethanol) + NC(Br)C(=O)O = CCOC(=O)C(N)Br + O (water)", "heat_of_reaction_ev": -0.256, "gibbs_energy_of_reaction_ev": -0.191}
{"reaction": "CCOC(=O)C(N)(Cl)Br + Cl (hydrogen chloride) = CCOC(=O)C(N)Br + ClCl (chlorine)", "heat_of_reaction_ev": 1.012, "gibbs_energy_of_reaction_ev": 0.977}
{"reaction": "CCOC(=O)C(N)Cl + Br (hydrogen bromide) = CCOC(=O)C(N)Br + Cl (hydrogen chloride)", "heat_of_reaction_ev": -0.121, "gibbs_energy_of_reaction_ev": -0.113}
{"reaction": "CCOC(C)=O (ethyl acetate) + NCBr = CCOC(=O)C(N)Br + C (methane)", "heat_of_reaction_ev": -0.091, "gibbs_energy_of_reaction_ev": 0.045}
{"reaction": "CCOC(=O)C(N)N + Br (hydrogen bromide) = CCOC(=O)C(N)Br + N (ammonia)", "heat_of_reaction_ev": -0.210, "gibbs_energy_of_reaction_ev": -0.221}
{"reaction": "CC(Cl)OC(=O)C(N)Br + Cl (hydrogen chloride) = CCOC(=O)C(N)Br + ClCl (chlorine)", "heat_of_reaction_ev": 1.294, "gibbs_energy_of_reaction_ev": 1.259}
{"reaction": "CCOC(=O)C(N)C(N)=O = CCOC(=O)C(N)C#N + O (water)", "heat_of_reaction_ev": 1.014, "gibbs_energy_of_reaction_ev": 0.508}
{"reaction": "CCO (ethanol) + N#CC(N)C(=O)O = CCOC(=O)C(N)C#N + O (water)", "heat_of_reaction_ev": -0.260, "gibbs_energy_of_reaction_ev": -0.193}
{"reaction": "CC(Cl)OC(=O)C(N)C#N + Cl (hydrogen chloride) = CCOC(=O)C(N)C#N + ClCl (chlorine)", "heat_of_reaction_ev": 1.283, "gibbs_energy_of_reaction_ev": 1.250}
{"reaction": "CCOC(=O)C(N)(Cl)C#N + Cl (hydrogen chloride) = CCOC(=O)C(N)C#N + ClCl (chlorine)", "heat_of_reaction_ev": 1.187, "gibbs_energy_of_reaction_ev": 1.153}
{"reaction": "CCOC(C)=O (ethyl acetate) + N#CCN = CCOC(=O)C(N)C#N + C (methane)", "heat_of_reaction_ev": 0.005, "gibbs_energy_of_reaction_ev": 0.131}
{"reaction": "CCOC(=O)C(N)C(=O)OC + O (water) = CCOC(=O)C(N)C(=O)O + CO (methanol)", "heat_of_reaction_ev": 0.179, "gibbs_energy_of_reaction_ev": 0.150}
{"reaction": "CCO (ethanol) + NC(C(=O)O)C(=O)O = CCOC(=O)C(N)C(=O)O + O (water)", "heat_of_reaction_ev": -0.122, "gibbs_energy_of_reaction_ev": -0.091}
{"reaction": "NC(C(=O)O)C(=O)OCCCl + Cl (hydrogen chloride) = CCOC(=O)C(N)C(=O)O + ClCl (chlorine)", "heat_of_reaction_ev": 1.149, "gibbs_energy_of_reaction_ev": 1.124}
{"reaction": "CC(Cl)OC(=O)C(N)C(=O)O + Cl (hydrogen chloride) = CCOC(=O)C(N)C(=O)O + ClCl (chlorine)", "heat_of_reaction_ev": 1.310, "gibbs_energy_of_reaction_ev": 1.275}
{"reaction": "CCOC(=O)CN + O=C=O (carbon dioxide) = CCOC(=O)C(N)C(=O)O", "heat_of_reaction_ev": 0.322, "gibbs_energy_of_reaction_ev": 0.835}
{"reaction": "CC(=O)O (acetic acid) + CCOC(=O)CN = CCOC(=O)C(N)C(=O)O + C (methane)", "heat_of_reaction_ev": -0.072, "gibbs_energy_of_reaction_ev": 0.094}
{"reaction": "CCOC(=O)C(N)C(=O)NC + O (water) = CCOC(=O)C(N)C(=O)O + CN (methylamine)", "heat_of_reaction_ev": 0.400, "gibbs_energy_of_reaction_ev": 0.382}
{"reaction": "CCOC(=O)C(N)(Cl)C(C)=O + Cl (hydrogen chloride) = CCOC(=O)C(N)C(C)=O + ClCl (chlorine)", "heat_of_reaction_ev": 1.231, "gibbs_energy_of_reaction_ev": 1.202}
{"reaction": "CC(C)=O (acetone) + CCOC(=O)CN = CCOC(=O)C(N)C(C)=O + C (methane)", "heat_of_reaction_ev": -0.118, "gibbs_energy_of_reaction_ev": 0.019}
{"reaction": "CCOC(=O)C(N)C(C)(O)OC = CCOC(=O)C(N)C(C)=O + CO (methanol)", "heat_of_reaction_ev": 0.531, "gibbs_energy_of_reaction_ev": -0.089}
{"reaction": "CC (ethane) + COC(=O)C(N)C(C)=O = CCOC(=O)C(N)C(C)=O + C (methane)", "heat_of_reaction_ev": -0.250, "gibbs_energy_of_reaction_ev": -0.213}
{"reaction": "CC(=O)C(N)C(=O)OCCCl + Cl (hydrogen chloride) = CCOC(=O)C(N)C(C)=O + ClCl (chlorine)", "heat_of_reaction_ev": 1.179, "gibbs_energy_of_reaction_ev": 1.136}
{"reaction": "CCOC(=O)C(N)C(C)O = CCOC(=O)C(N)C(C)=O + [H][H] (hydrogen)", "heat_of_reaction_ev": 0.767, "gibbs_energy_of_reaction_ev": 0.348}
{"reaction": "CC(=O)C(N)C(=O)O + CCO (ethanol) = CCOC(=O)C(N)C(C)=O + O (water)", "heat_of_reaction_ev": -0.100, "gibbs_energy_of_reaction_ev": -0.053}
{"reaction": "CCOC(=O)C(N)C(C)=NO + O (water) = CCOC(=O)C(N)C(C)=O + NO (hydroxylamine)", "heat_of_reaction_ev": 0.420, "gibbs_energy_of_reaction_ev": 0.346}
{"reaction": "CCOC(=O)C(N)C(C)Cl + Cl (hydrogen chloride) = CCOC(=O)C(N)CC + ClCl (chlorine)", "heat_of_reaction_ev": 1.366, "gibbs_energy_of_reaction_ev": 1.321}
{"reaction": "CCC (propane) + CCOC(=O)CN = CCOC(=O)C(N)CC + C (methane)", "heat_of_reaction_ev": -0.221, "gibbs_energy_of_reaction_ev": -0.133}
{"reaction": "CCC(N)C(=O)OCCCl + Cl (hydrogen chloride) = CCOC(=O)C(N)CC + ClCl (chlorine)", "heat_of_reaction_ev": 1.184, "gibbs_energy_of_reaction_ev": 1.129}
{"reaction": "CCC(N)C(=O)O + CCO (ethanol) = CCOC(=O)C(N)CC + O (water)", "heat_of_reaction_ev": -0.212, "gibbs_energy_of_reaction_ev": -0.153}